# Computed geometry (gas phase, Å, at the energy minimum)

24
C8H14O2
H -0.801 -2.205 -2.618
C 1.431 1.587 -1.445
H -1.749 -2.760 -0.359
H -0.128 -3.011 0.266
O -0.198 2.666 2.799
H -0.519 3.202 2.069
H -0.346 -3.828 -2.099
O -0.372 1.836 0.149
H -0.265 2.841 -1.583
C 0.284 2.106 -1.010
H 0.765 -1.116 1.416
H 1.333 1.299 1.161
C -0.604 -0.984 -0.164
C -0.388 1.320 2.424
H 1.980 0.830 -0.910
H 0.819 -2.504 -1.999
H 1.819 1.933 -2.389
H -1.450 1.070 2.341
C -0.708 -2.445 -0.465
C 0.282 0.999 1.099
H 0.050 0.706 3.209
C -0.231 -2.768 -1.879
H -1.179 -0.312 -0.794
C 0.172 -0.463 0.784

Structure: C=CO[C@H](/C=C/CC)CO